Geometry (calculated, isolated molecules, Å, at the energy minimum)

21
C9H11Br
C 2.270 -0.686 -1.685
H -0.468 1.296 -1.930
H 1.206 0.167 -3.344
C 1.258 0.070 -2.269
C 2.333 -0.797 -0.302
H -2.752 0.977 1.369
H 3.004 -1.180 -2.305
H -1.105 -1.518 0.714
H 1.434 -0.252 1.572
C -1.875 -0.971 1.250
H -2.389 0.409 -0.256
H -2.817 -1.506 1.193
H -0.894 2.252 0.413
C 0.314 0.705 -1.470
C 1.385 -0.160 0.494
Br -1.357 -1.057 3.131
C -2.006 0.456 0.768
C 0.365 0.597 -0.079
H 3.118 -1.379 0.160
H -0.334 1.333 1.800
C -0.693 1.243 0.775
SMILES: BrCCCc1ccccc1

11
C4H4ClNO
N 0.108 1.479 -3.107
H -0.994 -1.177 1.306
Cl 1.153 -1.735 2.075
H 1.375 0.284 0.010
H -0.158 0.211 2.005
O -1.612 1.064 -0.188
C -0.581 0.693 -0.687
C -0.050 -0.644 1.346
C 0.410 -0.226 -0.033
H 0.556 -1.093 -0.681
C -0.209 1.144 -2.046
SMILES: N#CC(=O)CCCl

30
C10H18O2
H 1.818 1.353 -0.081
C 0.222 3.285 0.938
H -1.480 1.967 -1.781
H -0.831 -1.848 2.154
C 0.619 -1.155 -0.099
C -0.402 -2.673 1.586
C 0.172 0.141 0.569
H 0.582 -2.896 2.002
C 0.765 1.205 -0.347
C -0.292 -2.350 0.100
O 0.877 0.992 -2.780
H 0.515 0.213 1.598
C 0.089 2.573 -0.402
H 0.628 3.144 -1.161
H -1.982 1.989 -0.082
H 0.304 -3.329 -1.742
H 1.636 -1.418 0.215
H 1.266 3.364 1.245
H 1.186 -3.871 -0.311
H -0.192 4.291 0.885
H -1.278 -2.064 -0.279
C 0.208 -3.557 -0.683
H -1.776 3.496 -0.959
H -0.919 0.191 0.562
H -0.478 -4.396 -0.569
H -0.318 2.745 1.719
C -1.371 2.493 -0.833
H -1.031 -3.548 1.737
C 0.784 0.500 -1.692
O 0.679 -0.837 -1.508
SMILES: CC(C)[C@@H]1C[C@H](C(C)C)C(=O)O1

27
C9H15NO2
C 0.759 1.337 0.006
O -1.207 3.135 -0.758
H 0.414 -3.516 -0.671
H -0.526 -3.898 0.800
N -0.637 1.282 0.400
H 1.320 -1.189 -2.129
C -1.526 2.212 -0.022
C 1.320 -1.037 0.079
H 2.605 0.560 0.762
H 1.248 0.264 1.850
H -3.161 2.879 1.155
C 0.790 -0.657 -1.342
H -3.081 1.112 1.030
H 1.973 1.113 -1.747
C 0.958 0.863 -1.433
H 0.260 1.337 -2.118
H 1.252 -3.816 0.841
C 0.293 -1.921 0.751
C -2.935 2.046 0.492
H -0.934 0.518 0.987
H -0.267 -0.915 -1.428
H 2.248 -1.601 -0.011
C 0.347 -3.385 0.409
O -0.560 -1.473 1.493
H 1.119 2.354 0.150
H -3.622 2.095 -0.349
C 1.548 0.302 0.804
SMILES: CC(=O)N[C@@H]1CC[C@H](C(C)=O)C1